Reaction enthalpies from bond strengths, computed (gas phase, 298.15 K, bond dissociation enthalpies in kcal/mol, machine-learned potential, ±0.4 kcal/mol)

CCS + F (hydrogen fluoride) -> CF (fluoromethane) + CS (methanethiol): ΔH 14.9 kcal/mol
  broken: C-C in CCS 83.7, F-H in F (hydrogen fluoride) 136.3
  formed: C-F in CF (fluoromethane) 110.3, C-H in CS (methanethiol) 94.8